**Bond lengths and angles of CC(=O)C/C=C/C=C\c1ccccc1, computed (isolated molecules, atoms numbered as in the SMILES, hydrogens last)**

bond: length (Å)
- C1-C2: 1.505
- C2=O3: 1.210
- C2-C4: 1.522
- C4-C5: 1.499
- C5=C6: 1.341
- C6-C7: 1.451
- C7=C8: 1.346
- C8-C9: 1.471
- C9:C10: 1.399
- C10:C11: 1.388
- C11:C12: 1.391
- C12:C13: 1.390
- C13:C14: 1.390
- C14:C9: 1.398
- C1-H15: 1.085
- C1-H16: 1.090
- C1-H17: 1.091
- C4-H18: 1.090
- C4-H19: 1.089
- C5-H20: 1.085
- C6-H21: 1.084
- C7-H22: 1.084
- C8-H23: 1.084
- C10-H24: 1.082
- C11-H25: 1.081
- C12-H26: 1.081
- C13-H27: 1.081
- C14-H28: 1.081

angle: value (degrees)
- C1-C2-O3: 122.6
- C1-C2-C4: 116.3
- O3-C2-C4: 121.1
- C2-C4-C5: 109.0
- C4-C5-C6: 124.1
- C5-C6-C7: 122.9
- C6-C7-C8: 126.5
- C7-C8-C9: 126.9
- C8-C9-C10: 119.3
- C8-C9-C14: 122.3
- C10-C9-C14: 118.4
- C9-C10-C11: 120.9
- C10-C11-C12: 120.1
- C11-C12-C13: 119.6